Relaxed molecules: calculated positions (Å); atoms in no particular order

Positions:
C1 -0.824 -0.213 1.863
H2 -0.212 1.908 -0.731
H3 0.028 -0.508 2.475
H4 -2.041 0.893 -0.298
C5 -0.614 -0.607 0.401
C6 -1.836 -0.173 -0.408
H7 1.489 -0.239 0.585
H8 0.284 -0.534 -2.193
H9 -0.960 0.862 1.977
H10 0.415 -2.467 0.857
H11 -0.389 -2.469 -0.719
N12 1.216 2.890 1.888
H13 -1.736 -0.395 -1.470
H14 -1.713 -0.706 2.255
O15 1.994 0.593 -2.017
H16 1.692 -1.359 -1.498
H17 -1.340 -2.611 0.756
H18 -2.715 -0.705 -0.045
C19 1.001 2.313 0.911
O20 2.389 2.760 -1.618
C21 1.126 -0.433 -1.509
C22 1.804 1.756 -1.363
C23 0.723 1.546 -0.295
C24 -0.469 -2.128 0.315
C25 0.691 0.024 -0.116

Bonds of each atom but hydrogen, with their lengths:
C1: H3 1.090, C5 1.529, H9 1.090, H14 1.090
C5: C1 1.529, C6 1.528, C24 1.530, C25 1.539
C6: H4 1.091, C5 1.528, H13 1.090, H18 1.090
N12: C19 1.155
O15: C21 1.437, C22 1.348
C19: N12 1.155, C23 1.456
O20: C22 1.190
C21: H8 1.090, O15 1.437, H16 1.085, C25 1.529
C22: O15 1.348, O20 1.190, C23 1.534
C23: H2 1.093, C19 1.456, C22 1.534, C25 1.533
C24: C5 1.530, H10 1.091, H11 1.092, H17 1.089
C25: C5 1.539, H7 1.094, C21 1.529, C23 1.533

Double bond: O20=C22
Triple bond: N12#C19

SMILES: CC(C)(C)[C@H]1COC(=O)[C@@H]1C#N

Atoms in the order of the SMILES: C1, C5, C24, C6, C25, C21, O15, C22, O20, C23, C19, N12

---

Positions:
C1 2.361 2.378 0.956
O2 -0.301 1.728 -0.107
C3 -0.531 -1.395 -0.153
C4 -0.764 -1.158 -1.585
H5 -0.853 -2.353 0.229
H6 -2.953 -2.709 -0.941
O7 -1.248 -3.599 -1.836
C8 0.697 0.795 0.289
H9 -1.167 -2.207 -3.452
O10 -0.542 -0.103 -2.161
H11 3.000 2.660 1.791
C12 0.646 1.760 2.499
N13 1.469 1.310 1.383
H14 -0.594 1.431 -0.979
H15 1.297 1.997 3.338
H16 1.818 3.266 0.614
H17 -0.039 0.973 2.809
H18 0.054 2.645 2.248
H19 1.385 0.631 -0.546
H20 0.248 -0.847 1.695
H21 2.994 2.019 0.146
H22 -3.212 -3.411 -2.624
C23 0.099 -0.539 0.669
C24 -1.334 -2.287 -2.385
C25 -2.530 -2.989 -1.899

Bonds of each atom but hydrogen, with their lengths:
C1: H11 1.089, N13 1.456, H16 1.096, H21 1.089
O2: C8 1.422, H14 0.967
C3: C4 1.470, H5 1.080, C23 1.344
C4: C3 1.470, O10 1.222, C24 1.497
O7: C24 1.425, C25 1.421
C8: O2 1.422, N13 1.435, H19 1.094, C23 1.510
O10: C4 1.222
C12: N13 1.458, H15 1.088, H17 1.088, H18 1.094
N13: C1 1.456, C8 1.435, C12 1.458
C23: C3 1.344, C8 1.510, H20 1.082
C24: C4 1.497, O7 1.425, H9 1.083, C25 1.469
C25: H6 1.084, O7 1.421, H22 1.081, C24 1.469

Double bonds: C3=C23, C4=O10

C8 [C@H]: H19, O2, C23 anticlockwise seen from N13
C23=C3 Z: C8 and C4 on the same side

SMILES: CN(C)[C@H](O)/C=C\C(=O)[C@@H]1CO1

Atoms in the order of the SMILES: C1, N13, C12, C8, O2, C23, C3, C4, O10, C24, C25, O7

---

Positions:
C1 2.458 0.347 0.811
H2 -3.808 0.447 1.112
C3 -2.224 0.395 0.129
O4 -3.371 -0.187 0.531
H5 0.326 0.578 1.423
H6 1.590 0.713 -1.968
C7 -1.410 -0.535 -0.736
C8 -0.377 0.176 -1.553
H9 -0.951 -1.260 -0.062
O10 -1.908 1.506 0.465
H11 2.570 1.403 0.613
C12 0.930 0.186 -1.288
H13 -2.098 -1.093 -1.371
H14 3.322 -0.155 1.218
H15 -0.736 0.713 -2.423
F16 1.104 -1.147 2.184
C17 1.130 -0.128 1.270
C18 1.566 -0.466 -0.115
H19 1.889 -1.492 -0.240

Bonds of each atom but hydrogen, with their lengths:
C1: H11 1.080, H14 1.079, C17 1.483, C18 1.521
C3: O4 1.348, C7 1.509, O10 1.203
O4: H2 0.965, C3 1.348
C7: C3 1.509, C8 1.497, H9 1.091, H13 1.090
C8: C7 1.497, C12 1.334, H15 1.084
O10: C3 1.203
C12: H6 1.084, C8 1.334, C18 1.485
F16: C17 1.369
C17: C1 1.483, H5 1.081, F16 1.369, C18 1.491
C18: C1 1.521, C12 1.485, C17 1.491, H19 1.083

Double bonds: C3=O10, C8=C12

C8=C12 Z: C7 and C18 on the same side

SMILES: O=C(O)C/C=C\[C@H]1C[C@@H]1F

Atoms in the order of the SMILES: O10, C3, O4, C7, C8, C12, C18, C1, C17, F16